## Geometry and vibrations (calculated, gas phase, Å, at the energy minimum)

### CC(C)(C)N(C(=O)O)S(=O)(=O)c1n[nH]c(C(N)=O)n1, C8H13N5O5S

32
CC(C)(C)N(C(=O)O)S(=O)(=O)c1n[nH]c(C(N)=O)n1
N 1.226 2.073 -3.798
H -1.789 -0.238 3.484
C -1.694 1.337 0.858
N 0.302 -2.014 -1.936
H 0.526 2.391 -3.154
H -0.253 1.711 3.014
H 1.223 0.795 3.322
S -1.561 -1.082 -0.147
H 0.981 1.556 1.750
H 1.569 -0.702 0.845
C -0.347 -0.985 -1.428
N -0.054 0.221 -1.986
C -0.976 -0.902 3.198
N 1.052 -1.422 -2.881
O 2.355 0.278 -4.642
H 1.680 -1.945 -3.471
O -1.583 1.986 -0.296
C 0.837 -0.102 -2.906
H 1.645 -1.339 2.487
O -1.477 -2.372 0.434
H -1.053 1.478 -0.938
H 1.654 2.716 -4.439
C 1.552 0.772 -3.874
C -0.153 -0.264 2.087
N -1.036 0.053 0.900
C 0.476 1.042 2.569
C 0.986 -1.178 1.635
O -2.238 1.803 1.812
H -0.339 -1.071 4.067
H -1.386 -1.855 2.875
H 0.636 -2.146 1.291
O -2.761 -0.593 -0.731

Vibrational wavenumbers, cm⁻¹: 32, 40, 57, 76, 81, 94, 125, 141, 182, 200, 207, 217, 250, 272, 275, 285, 303, 313, 322, 333, 358, 377, 417, 420, 433, 436, 495, 549, 553, 562, 601, 638, 651, 683, 701, 723, 735, 751, 788, 802, 838, 946, 950, 975, 1003, 1013, 1044, 1064, 1070, 1099, 1100, 1161, 1201, 1225, 1253, 1265, 1276, 1293, 1325, 1398, 1405, 1407, 1424, 1432, 1445, 1459, 1482, 1498, 1502, 1504, 1512, 1518, 1537, 1582, 1632, 1776, 1854, 3042, 3044, 3048, 3114, 3121, 3127, 3148, 3163, 3163, 3543, 3599, 3636, 3738
Zero-point energy: 152.2 kcal/mol
Entropy at 298.15 K (vibrations below 60 cm^-1 counted as 60): 584.9 J/(mol K)
Rotational constants (GHz): 0.600, 0.246, 0.227

### O=C(O)[C@H]1C[C@H](CCO)CC[C@@H]1C(=O)N1CCCC1, C14H23NO4

42
O=C(O)[C@H]1C[C@H](CCO)CC[C@@H]1C(=O)N1CCCC1
H -1.603 2.393 -1.755
C 2.140 -3.852 0.743
H 3.488 -1.068 -0.505
O -3.068 -1.145 -1.725
C 2.998 -1.682 0.247
H -2.392 -0.744 0.686
H -0.831 -1.703 -0.867
H 2.094 -4.912 0.508
N 1.554 -1.714 0.002
H -1.622 3.417 1.933
C -1.124 0.301 -1.532
C -2.503 -0.116 -1.999
H 0.766 -3.460 -0.892
C -1.181 0.910 1.367
C -0.609 -0.703 -0.496
C -1.338 -0.510 0.844
H -1.762 1.025 2.285
C 0.018 3.915 0.639
H -0.959 -1.225 1.578
H 2.096 -3.739 1.827
H 0.185 4.092 -0.427
H 0.093 -3.081 0.699
O 1.055 3.114 1.177
H -0.143 1.099 1.635
H 4.283 -3.367 0.774
H 1.202 2.349 0.607
H -2.753 1.834 0.279
C 1.001 -3.066 0.100
H 0.101 4.882 1.135
C -1.080 1.755 -1.042
H 3.201 -1.237 1.223
C -1.395 3.380 0.865
H -3.903 0.427 -3.099
H -0.034 2.043 -1.057
H -0.501 0.243 -2.431
H 3.560 -3.459 -0.833
O 1.487 0.502 -0.313
O -3.053 0.795 -2.828
H -2.076 4.080 0.371
C 3.385 -3.154 0.200
C 0.889 -0.576 -0.279
C -1.665 1.956 0.357

Vibrational wavenumbers, cm⁻¹: 30, 39, 60, 71, 78, 91, 103, 133, 160, 196, 203, 222, 243, 254, 269, 298, 320, 334, 347, 377, 420, 456, 474, 530, 565, 571, 588, 599, 619, 660, 716, 755, 769, 774, 806, 831, 860, 870, 893, 896, 900, 930, 936, 939, 951, 981, 1001, 1016, 1031, 1050, 1062, 1076, 1102, 1129, 1130, 1149, 1152, 1175, 1183, 1196, 1204, 1209, 1223, 1237, 1261, 1278, 1288, 1292, 1296, 1307, 1328, 1330, 1351, 1352, 1356, 1362, 1374, 1379, 1383, 1385, 1405, 1413, 1418, 1420, 1436, 1481, 1487, 1494, 1497, 1502, 1505, 1509, 1521, 1524, 1536, 1677, 1799, 2983, 3017, 3022, 3027, 3028, 3033, 3044, 3046, 3055, 3061, 3066, 3076, 3080, 3086, 3089, 3106, 3119, 3119, 3123, 3131, 3154, 3735, 3770
Zero-point energy: 232.1 kcal/mol
Entropy at 298.15 K (vibrations below 60 cm^-1 counted as 60): 577.1 J/(mol K)
Rotational constants (GHz): 0.496, 0.274, 0.202

### O=C(O)[C@H]1C[C@@H](CCO)CC[C@@H]1C(=O)N1CCCC1, C14H23NO4

42
O=C(O)[C@H]1C[C@@H](CCO)CC[C@@H]1C(=O)N1CCCC1
C -0.022 0.948 1.916
O -1.770 -1.415 -1.978
H 0.833 -2.895 -0.963
H 1.975 -3.406 -3.455
C 1.781 -2.352 -0.923
H -1.219 2.572 1.220
C -2.116 0.747 0.559
H 0.525 1.567 2.628
H 1.926 -1.032 -3.877
H -0.170 -0.031 2.386
C 2.510 -1.366 -3.022
H -2.460 0.693 3.266
C 0.073 -0.046 -0.402
C -1.385 1.567 1.618
O 0.855 0.766 -2.512
C -2.022 -0.266 -1.710
H -2.367 2.607 4.797
H -0.744 2.068 4.352
H -3.480 -0.231 -2.869
H -3.067 1.220 0.310
N 1.737 -1.179 -1.795
H 1.769 0.317 0.883
H 2.810 -4.240 -1.299
H 1.978 -2.071 0.110
C 2.911 -3.181 -1.526
C 0.907 -0.122 -1.668
O -1.373 3.820 3.435
C 0.810 0.785 0.650
C 2.811 -2.860 -3.016
H -1.120 1.561 -1.172
H 3.425 -0.771 -2.987
O -3.057 0.392 -2.265
H -1.018 4.369 4.135
H -2.344 -0.245 0.967
C -2.258 1.691 2.864
H 3.870 -2.836 -1.137
C -1.657 2.532 3.969
H -3.220 2.125 2.582
H 1.030 1.767 0.222
H -0.104 -1.048 -0.008
H 3.712 -3.108 -3.571
C -1.278 0.583 -0.714

Vibrational wavenumbers, cm⁻¹: 13, 38, 39, 55, 70, 80, 92, 114, 124, 154, 179, 215, 219, 238, 263, 265, 273, 276, 335, 352, 376, 422, 450, 481, 495, 547, 563, 578, 600, 656, 720, 747, 751, 790, 819, 830, 873, 893, 895, 902, 921, 935, 939, 950, 984, 994, 1006, 1035, 1057, 1061, 1070, 1093, 1111, 1126, 1132, 1139, 1153, 1177, 1184, 1195, 1197, 1208, 1237, 1253, 1261, 1264, 1270, 1286, 1293, 1302, 1311, 1324, 1328, 1337, 1352, 1356, 1371, 1375, 1379, 1381, 1387, 1405, 1411, 1430, 1456, 1478, 1484, 1487, 1496, 1497, 1503, 1505, 1526, 1534, 1537, 1706, 1799, 3000, 3005, 3010, 3022, 3026, 3029, 3037, 3040, 3046, 3054, 3060, 3064, 3072, 3076, 3079, 3082, 3086, 3090, 3116, 3120, 3128, 3772, 3860
Zero-point energy: 231.1 kcal/mol
Entropy at 298.15 K (vibrations below 60 cm^-1 counted as 60): 597.0 J/(mol K)
Rotational constants (GHz): 0.632, 0.198, 0.170

### CS(=O)(=O)C[C@H](F)B(O)O, C3H8BFO4S

18
CS(=O)(=O)C[C@H](F)B(O)O
F -1.779 -0.524 -0.103
C 0.274 -0.036 -1.205
B 0.150 -1.808 0.722
H 1.214 -0.474 -1.545
O -0.477 -1.965 1.911
C -0.557 -1.097 -0.518
C -0.605 2.353 -0.007
H -1.299 -1.474 1.952
O 0.985 0.679 1.186
H -0.306 3.145 0.676
O 1.851 1.988 -0.747
H -1.456 1.803 0.382
H -0.816 -1.852 -1.265
S 0.787 1.273 -0.108
O 1.350 -2.386 0.470
H 1.727 -2.803 1.248
H -0.233 0.416 -2.057
H -0.808 2.763 -0.992

Vibrational wavenumbers, cm⁻¹: 52, 85, 99, 147, 170, 202, 236, 258, 322, 349, 396, 431, 475, 485, 509, 543, 585, 657, 697, 745, 823, 868, 979, 980, 1003, 1028, 1045, 1061, 1157, 1201, 1250, 1305, 1342, 1357, 1375, 1426, 1437, 1461, 1468, 1473, 3049, 3066, 3069, 3130, 3169, 3190, 3864, 3868
Zero-point energy: 82.8 kcal/mol
Entropy at 298.15 K (vibrations below 60 cm^-1 counted as 60): 432.0 J/(mol K)
Rotational constants (GHz): 1.814, 0.875, 0.768

### O=C(O)c1ccc2sc([N+](=O)[O-])nc2c1, C8H4N2O4S

19
O=C(O)c1ccc2sc([N+](=O)[O-])nc2c1
S 2.239 -0.624 1.724
C 0.801 -1.397 2.292
O -2.836 0.802 -2.222
N -0.299 -1.234 1.657
C -1.021 -0.010 -0.352
O -0.100 -2.777 3.897
N 0.901 -2.223 3.497
O 2.019 -2.275 3.997
H -2.042 -0.346 -0.251
C 1.277 0.028 0.443
H 0.956 1.894 -2.345
C -0.628 0.817 -1.390
C -1.593 1.279 -2.420
H 2.692 1.198 -0.704
C -0.055 -0.408 0.574
C 1.670 0.865 -0.605
H -3.376 1.157 -2.938
C 0.706 1.250 -1.514
O -1.311 2.002 -3.341

Vibrational wavenumbers, cm⁻¹: 52, 56, 82, 120, 124, 200, 249, 288, 296, 338, 393, 433, 482, 497, 505, 570, 584, 617, 627, 686, 728, 740, 756, 769, 775, 831, 850, 935, 959, 994, 1068, 1100, 1146, 1173, 1193, 1262, 1288, 1351, 1373, 1398, 1451, 1492, 1553, 1596, 1614, 1655, 1802, 3205, 3219, 3232, 3779
Zero-point energy: 75.0 kcal/mol
Entropy at 298.15 K (vibrations below 60 cm^-1 counted as 60): 459.7 J/(mol K)
Rotational constants (GHz): 1.571, 0.273, 0.233